## Torsional energies of C=CCC1C=COC=C1, computed (gas phase, the rest relaxed at each angle, atoms numbered as in the SMILES, hydrogens last, from a machine-learned potential, ±0.4 kJ/mol)

C2-C3-C4-C5 angle (degrees): energy (kJ/mol)
- 0: 21.3
- 30: 10.9
- 60: 0.0
- 90: 5.5
- 120: 14.3
- 150: 7.5
- 180: 1.9
- 210: 7.5
- 240: 14.3
- 270: 5.5
- 300: 0.0
- 330: 10.9